# Reaction enthalpies from bond strengths (computed, gas phase, 298.15 K, bond dissociation enthalpies in kcal/mol, ±0.7 kcal/mol)

O=C1CC(=O)N(Cc2ccccc2)C(=O)N1 + OO → OCc1ccccc1 + O=C1CC(=O)N(O)C(=O)N1
Broken: C-N in O=C1CC(=O)N(Cc2ccccc2)C(=O)N1 94.6, O-O in OO 50.1
Formed: C-O in OCc1ccccc1 81.3, N-O in O=C1CC(=O)N(O)C(=O)N1 76.0
ΔH = 144.7 - 157.3 = -12.6 kcal/mol